Enthalpies of isomers (computed, isolated molecules, 298.15 K)

C12H14O3 (±0.03 eV):

isomer: ΔH relative to the lowest isomer listed (eV)
COC(=O)COc1cccc(C2CC2)c1: 0.358
COC(=O)c1cccc(OCC2CC2)c1: 0.180
CC(=O)OCOc1cccc(C2CC2)c1: 0.000

C15H17F3N2O2 (±0.014 eV):

O=C(Cc1ccncc1)[C@@H]1C[C@@H](OC(F)(F)F)[C@@H]2CNC[C@@H]21: 0.000
O=C(Cc1ccncc1)[C@@H]1C[C@H](OC(F)(F)F)[C@@H]2CNC[C@@H]21: 0.071
O=C(Cc1ccncc1)[C@@H]1C[C@@H](OC(F)(F)F)[C@@H]2CNC[C@H]21: 0.440
O=C(Cc1ccncc1)[C@@H]1C[C@@H](OC(F)(F)F)[C@H]2CNC[C@@H]21: 0.454

C10H15NO2 (±0.01 eV):

C=CC[C@@H]1C(=O)NC(=O)[C@@H]1C(C)C: 0.099
C=CC[C@@H]1C(=O)NC(=O)[C@H]1C(C)C: 0.000

C11H17N7O (±0.013 eV):

N#C[C@@H]1OC[C@H]2CNCC[C@@H]2N1CCc1nn[nH]n1: 0.063
N#C[C@@H]1OC[C@@H]2CNCC[C@@H]2N1CCc1nn[nH]n1: 0.082
N#C[C@@H]1OC[C@@H]2CNCC[C@H]2N1CCc1nn[nH]n1: 0.235
N#C[C@@H]1OC[C@H]2CNCC[C@H]2N1CCc1nn[nH]n1: 0.000

C7H12N2S (±0.009 eV):

CS[C@@H]1CCC[C@H](C#N)N1: 0.033
CS[C@@H]1CCC[C@@H](C#N)N1: 0.000

C11H13NO (±0.01 eV):

C=C(/C=C\CCO)c1ccncc1: 0.100
C=C(/C=C/CCO)c1ccncc1: 0.000

C6H11ClN2O4S (±0.01 eV):

NC(=O)[C@@H]1C[C@H](Cl)C[C@H](S(N)(=O)=O)O1: 0.028
NC(=O)[C@@H]1C[C@@H](Cl)C[C@@H](S(N)(=O)=O)O1: 0.020
NC(=O)[C@@H]1C[C@H](Cl)C[C@@H](S(N)(=O)=O)O1: 0.052
NC(=O)[C@@H]1C[C@@H](Cl)C[C@H](S(N)(=O)=O)O1: 0.000

C9H14FN3O4S2 (±0.013 eV):

CNc1cnoc1S(=O)(=O)[C@@H]1N[C@@H](F)C[C@H](OC)S1: 0.109
CNc1cnoc1S(=O)(=O)[C@@H]1N[C@@H](F)C[C@@H](OC)S1: 0.143
CNc1cnoc1S(=O)(=O)[C@@H]1N[C@H](F)C[C@@H](OC)S1: 0.000
CNc1cnoc1S(=O)(=O)[C@@H]1N[C@H](F)C[C@H](OC)S1: 0.107